**Conformers (computed, gas phase, atoms numbered as in the SMILES, hydrogens last, from a machine-learned potential, ±0.1 kcal/mol)**

CO/C(CC(C)=O)=N\CNC(C)=O:

conformer	shape	energy above the lowest (kcal/mol)
1	C1-O2-C3-C4 -10°; O2-C3-C4-C5 -82°; C3-C4-C5-C6 -79°; C3-N8-C9-N10 -180°; N8-C9-N10-C11 -176°	0.00
2	C1-O2-C3-C4 11°; O2-C3-C4-C5 80°; C3-C4-C5-C6 78°; C3-N8-C9-N10 179°; N8-C9-N10-C11 -176°	0.02
3	C1-O2-C3-C4 -15°; O2-C3-C4-C5 -75°; C3-C4-C5-C6 -60°; C3-N8-C9-N10 -180°; N8-C9-N10-C11 -178°	0.23
4	C1-O2-C3-C4 -16°; O2-C3-C4-C5 -73°; C3-C4-C5-C6 -58°; C3-N8-C9-N10 -178°; N8-C9-N10-C11 178°	0.23
5	C1-O2-C3-C4 -2°; O2-C3-C4-C5 81°; C3-C4-C5-C6 165°; C3-N8-C9-N10 -178°; N8-C9-N10-C11 180°	0.72

CO/C(CC(C)=O)=N\COC(C)=O:

conformer	shape	energy above the lowest (kcal/mol)
1	C1-O2-C3-C4 9°; O2-C3-C4-C5 80°; C3-C4-C5-C6 67°; C3-N8-C9-O10 -166°; N8-C9-O10-C11 73°	0.00
2	C1-O2-C3-C4 -9°; O2-C3-C4-C5 -83°; C3-C4-C5-C6 -81°; C3-N8-C9-O10 180°; N8-C9-O10-C11 80°	1.05